Acidities of Sc1ccc2ccccc2c1, computed (isolated molecules, 298.15 K, machine-learned potential, ±2 kJ/mol)

ion formed: atom, deprotonation enthalpy (kJ/mol)
- [S-]c1ccc2ccccc2c1: S, 1405